**Vibrations, computed (isolated molecules, harmonic)**

CC(=O)O/C=C/N(C)COC(C)=O, C8H13NO4:

Vibrational wavenumbers, cm⁻¹: 20, 31, 46, 55, 70, 79, 101, 117, 142, 224, 234, 252, 278, 315, 358, 412, 423, 496, 539, 585, 601, 618, 662, 677, 795, 850, 875, 935, 941, 961, 1012, 1032, 1070, 1073, 1085, 1118, 1140, 1156, 1252, 1277, 1283, 1294, 1318, 1381, 1402, 1411, 1417, 1428, 1465, 1480, 1481, 1487, 1488, 1490, 1504, 1528, 1732, 1797, 1806, 3001, 3067, 3067, 3090, 3103, 3142, 3142, 3160, 3173, 3182, 3184, 3189, 3261
Zero-point energy: 555.4 kJ/mol
Entropy at 298.15 K (vibrations below 60 cm^-1 counted as 60): 524.3 J/(mol K)
Rotational constants (GHz): 1.687, 0.296, 0.286

CC(=O)O/C=C\N(C)COC(C)=O, C8H13NO4:

Vibrational wavenumbers, cm⁻¹: 24, 30, 51, 65, 81, 92, 118, 128, 146, 180, 200, 233, 283, 300, 387, 424, 459, 506, 566, 603, 609, 639, 640, 728, 740, 848, 915, 921, 956, 990, 1010, 1037, 1056, 1070, 1073, 1087, 1110, 1156, 1234, 1246, 1264, 1294, 1341, 1392, 1399, 1412, 1428, 1433, 1470, 1480, 1485, 1488, 1492, 1497, 1520, 1527, 1741, 1787, 1814, 3019, 3062, 3062, 3097, 3101, 3137, 3139, 3140, 3180, 3182, 3201, 3202, 3255
Zero-point energy: 556.2 kJ/mol
Entropy at 298.15 K (vibrations below 60 cm^-1 counted as 60): 518.0 J/(mol K)
Rotational constants (GHz): 0.921, 0.669, 0.452